# Conformers (calculated, gas phase, atoms numbered as in the SMILES, hydrogens last, from a machine-learned potential, ±0.4 kJ/mol)

## O=C(C=C(O)O)Cc1ccc(Cl)cc1

conformer: shape | energy above the lowest (kJ/mol)
1: O1-C2-C3-C4 1°; C3-C4-O5-H16 180°; C3-C4-O6-H17 0°; O1-C2-C7-C8 -88°; C2-C7-C8-C9 -115°; hydrogen bond O6-H···O1 1.49 Å | 0.0
2: O1-C2-C3-C4 1°; C3-C4-O5-H16 -180°; C3-C4-O6-H17 0°; O1-C2-C7-C8 -88°; C2-C7-C8-C9 69°; hydrogen bond O6-H···O1 1.49 Å | 0.0
3: O1-C2-C3-C4 1°; C3-C4-O5-H16 180°; C3-C4-O6-H17 0°; O1-C2-C7-C8 -84°; C2-C7-C8-C9 -105°; hydrogen bond O6-H···O1 1.49 Å | 0.1

## CC[C@]12C[C@H](C(F)F)CCC[C@]1(C(C)=O)N[C@H]2C#N

1: C1-C2-C3-C4 -57°; C4-C5-C6-F7 52°; C11-C12-C13-C14 -92° | 0.0
2: C1-C2-C3-C4 -56°; C4-C5-C6-F7 54°; C11-C12-C13-C14 -90° | 6.0
3: C1-C2-C3-C4 -175°; C4-C5-C6-F7 52°; C11-C12-C13-C14 -89° | 12.2
4: C1-C2-C3-C4 -175°; C4-C5-C6-F7 50°; C11-C12-C13-C14 -60° | 12.8
5: C1-C2-C3-C4 -57°; C4-C5-C6-F7 172°; C11-C12-C13-C14 -92° | 14.5